Electron affinities of radicals, computed (isolated molecules, 298.15 K, from a machine-learned potential, ±2 kJ/mol)

radical	anion	electron affinity (kJ/mol)
N#Cc1cocc1[NH]	N#Cc1cocc1[NH-]	178
[NH]C(=O)c1cocc1-c1ccccc1	[NH-]C(=O)c1cocc1-c1ccccc1	299
[NH]C(=O)c1cocc1Br	[NH-]C(=O)c1cocc1Br	305
NC(=O)c1cocc1C([O])=O	NC(=O)c1cocc1C(=O)[O-]	422
[NH]C(=O)c1cocc1C1CC1	[NH-]C(=O)c1cocc1C1CC1	290
[NH]C(=O)c1cocc1Cl	[NH-]C(=O)c1cocc1Cl	303
[NH]C(=O)c1cocc1N	[NH-]C(=O)c1cocc1N	303
[NH]c1cocc1C(N)=O	[NH-]c1cocc1C(N)=O	184
[NH]Cc1ccoc1	[NH-]Cc1ccoc1	92
NCc1cocc1C([O])=O	NCc1cocc1C(=O)[O-]	373
[NH]Cc1cocc1C(F)(F)F	[NH-]Cc1cocc1C(F)(F)F	109